## Binding of pairs of molecules (calculated, isolated molecules, best geometry found, against the relaxed molecules far apart, ±0.1 kcal/mol)

pair: interaction energy (kcal/mol)
O=C=CF with benzonitrile (N#Cc1ccccc1): -5.1
nitromethane (C[N+](=O)[O-]) with cyclopentane (C1CCCC1): -3.2
bromomethane (CBr) with methylphosphine (CP): -2.8
benzene (c1ccccc1) with 2-hydroxypyridine (Oc1ccccn1): -4.0

18
O=C=CF and N#Cc1ccccc1, interaction energy -5.1 kcal/mol
O -1.045 -0.645 2.841
C -1.755 -1.565 2.733
C -2.554 -2.606 2.599
F -3.229 -3.064 3.678
H -2.687 -3.099 1.655
N -1.326 -1.949 -0.232
C -0.629 -1.063 -0.499
C 0.235 0.038 -0.813
C 0.739 0.831 0.220
C 1.576 1.895 -0.089
C 1.905 2.165 -1.414
C 1.398 1.372 -2.439
C 0.561 0.305 -2.144
H 0.472 0.611 1.243
H 1.968 2.513 0.705
H 2.556 2.995 -1.648
H 1.654 1.584 -3.467
H 0.160 -0.318 -2.929

22
C[N+](=O)[O-] and C1CCCC1, interaction energy -3.2 kcal/mol
C -3.035 -0.151 0.391
N -2.008 -0.198 1.463
O -1.912 0.768 2.203
O -1.312 -1.200 1.515
H -2.501 -0.019 -0.545
H -3.694 0.682 0.594
H -3.551 -1.104 0.393
C 0.450 1.111 -0.568
C 1.331 0.802 0.667
C 1.985 -0.566 0.382
C 1.810 -0.779 -1.122
C 0.428 -0.185 -1.385
H 0.907 1.902 -1.165
H -0.543 1.466 -0.291
H 0.740 0.770 1.581
H 2.084 1.577 0.799
H 3.026 -0.606 0.697
H 1.447 -1.348 0.919
H 1.895 -1.823 -1.420
H 2.562 -0.210 -1.675
H -0.327 -0.872 -0.993
H 0.218 -0.019 -2.441

12
CBr and CP, interaction energy -2.8 kcal/mol
C -0.779 2.414 0.828
Br -2.015 0.922 0.831
H 0.118 2.084 0.318
H -0.579 2.670 1.860
H -1.260 3.231 0.306
C 0.125 -1.868 -1.046
P 1.257 -0.676 -0.208
H 0.319 -1.841 -2.116
H 0.239 -2.888 -0.689
H -0.899 -1.540 -0.881
H 1.025 -1.085 1.123
H 2.449 -1.423 -0.326